Distorted molecules: calculated positions (Å) and forces (eV/Å, ±0.009); atoms in the order of the SMILES, hydrogens last

O=[N+]([O-])/C=C\C=C/B(O)O:

Energy above the relaxed shape: 0.64 eV

16
positions, forces
O 0.99 2.84 -1.21 -0.01 0.02 0.01
N 1.78 2.02 -1.63 0.02 -0.01 -0.02
O 2.74 2.27 -2.35 -0.01 0.00 0.00
C 1.61 0.62 -1.30 0.05 0.01 -0.02
C 0.61 0.10 -0.58 -0.02 -0.04 0.01
C -0.56 0.73 0.01 -0.02 0.02 -0.01
C -1.43 0.06 0.79 -0.05 0.01 0.00
B -1.34 -1.43 1.25 0.20 0.27 -0.01
O -0.19 -2.02 1.71 4.07 3.08 0.63
O -2.47 -2.18 1.22 0.00 -0.05 0.01
H 2.41 0.03 -1.71 -0.02 0.01 0.01
H 0.68 -0.98 -0.45 -0.01 0.01 0.00
H -0.72 1.77 -0.23 0.00 0.00 0.01
H -2.30 0.62 1.12 0.01 0.00 -0.01
H 0.68 -1.28 1.83 -4.21 -3.30 -0.61
H -2.33 -3.06 1.55 -0.01 -0.02 0.01

CC(C)[C@H]1C(=O)NC(=O)[C@H]1C(C)(C)C:

Energy above the relaxed shape: 9.88 eV

33
positions, forces
C 0.99 2.00 -0.61 -4.89 5.12 -7.26
C 1.35 1.02 0.23 2.57 -3.57 5.62
C 2.48 1.66 1.06 -0.08 -3.88 2.85
C 0.23 0.54 1.22 2.26 -2.36 0.84
C -0.70 1.75 1.68 22.96 0.45 13.45
O -0.23 2.64 2.45 -1.77 -1.46 -1.29
N -1.62 1.72 1.06 -21.56 8.14 -8.30
C -1.90 0.83 0.24 -0.41 -11.55 -8.24
O -2.75 0.52 -0.64 1.16 2.97 2.96
C -0.66 -0.38 0.49 -9.05 1.85 1.29
C -0.65 -1.43 -0.54 2.93 -1.44 -3.91
C -1.92 -2.41 -0.82 5.42 -4.26 4.10
C 0.49 -2.29 0.01 3.10 -0.53 -1.80
C -0.21 -0.97 -2.14 0.53 1.26 5.03
H 0.58 2.91 -0.13 0.86 -0.15 -0.05
H 1.78 2.27 -1.38 -0.82 -0.09 0.98
H 0.05 1.71 -1.26 1.63 0.33 0.63
H 1.69 0.13 -0.31 0.12 0.12 0.29
H 3.36 1.83 0.48 0.17 0.54 -0.20
H 2.01 2.55 1.61 1.22 -1.44 -0.41
H 2.80 0.60 1.79 -0.61 3.65 -1.35
H 0.62 -0.20 2.02 0.10 2.38 -0.53
H -2.32 2.55 1.09 1.29 -1.33 0.22
H -1.42 -0.96 1.26 1.95 1.25 -0.68
H -2.64 -1.79 -1.09 -3.51 1.85 -1.99
H -1.53 -3.49 -1.55 -1.46 3.84 2.13
H -2.18 -2.82 0.30 0.35 0.63 -2.77
H 0.77 -3.09 -0.74 -0.70 0.19 1.06
H 0.25 -2.66 0.99 -0.04 -0.55 0.20
H 1.58 -1.80 0.10 -2.52 -0.37 -0.01
H -0.21 -1.90 -2.61 0.56 -1.28 -1.38
H 0.71 -0.34 -2.07 -0.47 -1.10 -0.54
H -1.00 -0.34 -2.41 -1.29 0.82 -0.95